Isomers, computed (isolated molecules, 298.15 K)

C6H12OS (±0.8 kJ/mol):

isomer,enthalpy above the lowest of these (kJ/mol)
CCCO/C=C/SC,0.0
CCCO/C=C\SC,5.5

C13H23BrFNO2S (±1.2 kJ/mol):

isomer,enthalpy above the lowest of these (kJ/mol)
CC(C)CS(=O)(=O)[C@]12CC[C@H](F)[C@@H]1[C@H](Br)CCCN2,27.1
CC(C)CS(=O)(=O)[C@]12CC[C@H](F)[C@@H]1[C@@H](Br)CCCN2,19.0
CC(C)CS(=O)(=O)[C@]12CC[C@H](F)[C@H]1[C@@H](Br)CCCN2,0.0
CC(C)CS(=O)(=O)[C@]12CC[C@H](F)[C@H]1[C@H](Br)CCCN2,0.1

C5H7FO2 (±0.8 kJ/mol):

isomer,enthalpy above the lowest of these (kJ/mol)
C/C(O)=C/C(=O)CF,0.0
C/C(O)=C\C(=O)CF,40.8

C9H15F3O (±1 kJ/mol):

isomer,enthalpy above the lowest of these (kJ/mol)
CC(C)[C@H]1CCC[C@@H](C(F)(F)F)O1,0.0
CC(C)[C@H]1CCC[C@H](C(F)(F)F)O1,9.8

C9H13NO2 (±0.9 kJ/mol):

isomer,enthalpy above the lowest of these (kJ/mol)
CC(=O)O[C@@H]1C=C[C@H](CN)C=C1,0.0
CC(=O)O[C@@H]1C=C[C@@H](CN)C=C1,0.0

C15H16N2O (±1.2 kJ/mol):

isomer,enthalpy above the lowest of these (kJ/mol)
C(=C/n1ncc2c1CCCO2)/Cc1ccccc1,7.8
C(=C\n1ncc2c1CCCO2)/Cc1ccccc1,0.0

C10H18ClN3O4S (±3 kJ/mol):

isomer,enthalpy above the lowest of these (kJ/mol)
CCO[C@H](O)COC[C@@H](C)C[C@@H](Cl)Oc1nnns1,0.0
C[C@]1(C(=O)[C@H](NO)S[C@@H]2CN[C@@H](O)C[C@H]2N)O[C@@H]1Cl,44.7

C12H14N2O2S (±1.1 kJ/mol):

isomer,enthalpy above the lowest of these (kJ/mol)
O=C(Nc1cccnc1)[C@H]1SCO[C@@H]2CC[C@@H]21,0.0
O=C(Nc1cccnc1)[C@H]1SCO[C@@H]2CC[C@H]21,15.3
O=C(Nc1cccnc1)[C@H]1SCO[C@H]2CC[C@@H]21,20.7
O=C(Nc1cccnc1)[C@H]1SCO[C@H]2CC[C@H]21,0.6